Reaction enthalpies from bond strengths, computed (gas phase, 298.15 K, bond dissociation enthalpies in kcal/mol, ±0.4 kcal/mol):

N#CC=CCl + hydrogen sulfide (S) -> SC=CCl + hydrogen cyanide (C#N): ΔH 7.0 kcal/mol
  broken: C-C in N#CC=CCl 131.1, S-H in hydrogen sulfide (S) 90.9
  formed: C-S in SC=CCl 88.7, C-H in hydrogen cyanide (C#N) 126.3